## Computed isomers (gas phase, 298.15 K, ±0.2 kcal/mol)

### C13H23BrFNO5P2

isomer	relative enthalpy (kcal/mol)
COC(=O)[C@]1(C(=O)O[C@H](CO)[C@H](F)[P@](C)CP(C)C)C[C@H](Br)N1	2.2
COC(=O)[C@]1(C(=O)O[C@H](CO)[C@H](F)[P@@](C)CP(C)C)C[C@@H](Br)N1	1.1
COC(=O)[C@]1(C(=O)O[C@H](CO)[C@@H](F)[P@@](C)CP(C)C)C[C@H](Br)N1	1.1
COC(=O)[C@]1(C(=O)O[C@H](CO)[C@H](F)[P@@](C)CP(C)C)C[C@H](Br)N1	0.0

### C10H12O3

isomer	relative enthalpy (kcal/mol)
C#CCC(=O)/C=C\[C@H](O)CC(C)=O	0.1
C#CCC(=O)/C=C/[C@H](O)CC(C)=O	0.0

### C9H14O5

isomer	relative enthalpy (kcal/mol)
CC(=O)O[C@@H]1CCC[C@H](OC(C)=O)O1	1.5
CC(=O)O[C@H]1CCC[C@H](OC(C)=O)O1	0.0